**Computed geometry (gas phase, Å, at the energy minimum)**

CCOc1noc(/C=N/[C@@]23CCCC[C@H]2[C@H](NC(C)=O)C3)n1, C15H22N4O3:

44
CCOc1noc(/C=N/[C@@]23CCCC[C@H]2[C@H](NC(C)=O)C3)n1
C -2.111 1.473 -0.298
H 7.672 -0.362 2.287
C -2.837 -2.320 -1.038
H -0.230 2.080 -1.450
C 7.314 -1.378 2.436
C 4.031 -0.881 1.074
C 5.810 -1.411 2.475
C -3.151 3.435 0.750
H 5.405 -0.789 3.273
H 1.447 0.234 -1.682
N -3.167 2.433 -0.175
H -3.678 -2.152 -1.718
H -4.943 4.269 -0.169
H -3.008 -3.287 -0.564
H -2.098 -1.396 0.792
C 1.117 -0.199 -0.735
H -1.836 -0.769 -3.279
C -1.100 -0.028 -1.415
H 7.690 -2.002 1.627
H 7.712 -1.753 3.377
N -0.092 -0.399 -0.407
H -1.665 -3.158 -2.644
C -1.541 -2.402 -1.867
H -3.925 2.401 -0.833
N 3.184 -1.308 1.978
C -4.369 4.328 0.754
H 5.423 -2.422 2.603
H -1.536 1.489 0.624
C -2.477 0.048 -0.744
C 2.207 -0.553 0.174
O -2.238 3.585 1.540
H -0.142 -1.181 -3.003
H -3.820 -1.133 0.494
H -1.705 1.826 -2.427
H -3.195 0.169 -1.567
C -1.158 1.519 -1.535
C -2.840 -1.200 0.019
C -1.114 -1.071 -2.516
N 3.471 -0.398 -0.078
O 1.940 -1.084 1.365
H -5.008 4.035 1.584
H -0.733 -2.745 -1.219
H -4.048 5.352 0.921
O 5.343 -0.896 1.214

Rotational constants (GHz): 0.433, 0.119, 0.102

CCOc1noc(/C=N/[C@@H]2CC[C@@H](S(C)(=O)=O)N2)c1C(C)C, C14H23N3O4S:

45
CCOc1noc(/C=N/[C@@H]2CC[C@@H](S(C)(=O)=O)N2)c1C(C)C
H 0.617 -2.223 4.108
H 1.513 3.086 0.037
C -1.030 1.196 -1.287
C 0.008 -2.675 0.848
H -2.837 5.396 -4.757
H -2.787 5.488 -2.993
C 3.876 -4.349 2.146
O -2.021 -0.301 -2.624
H 3.398 -4.709 1.241
C -1.691 1.804 -2.399
C -2.325 5.034 -3.867
O -1.714 3.120 -2.617
H 0.615 3.410 -1.448
H -1.996 2.267 1.050
H -0.594 3.280 1.410
C -0.944 -1.356 -0.810
H 2.618 -1.608 2.275
H 0.101 1.086 0.466
H 0.468 -0.894 2.951
H 1.601 1.951 -1.314
H -0.566 -3.744 2.614
O 1.664 -4.778 3.441
C 0.588 -1.971 3.051
H -0.412 -3.473 0.228
C -1.162 2.811 0.607
H 4.361 -5.163 2.679
N -0.259 -1.366 0.263
N -2.278 0.941 -3.193
C -2.419 3.533 -3.801
H -1.960 3.054 -4.666
C 0.941 2.624 -0.767
H -1.565 3.597 -0.031
C -0.260 1.872 -0.195
H -1.481 -2.238 2.367
C 1.863 -2.394 2.313
N 1.445 -2.867 1.004
H -1.321 -2.271 -1.278
H -3.450 3.187 -3.733
H 1.962 -2.435 0.253
C -1.284 -0.123 -1.501
C -0.505 -2.709 2.281
O 3.281 -3.144 4.380
H -1.285 5.350 -3.914
S 2.634 -3.738 3.243
H 4.590 -3.556 1.941

Rotational constants (GHz): 0.721, 0.091, 0.086

CCOc1noc(/C=N/[C@@H]2CC[C@H](S(C)(=O)=O)N2)c1C(C)C, C14H23N3O4S:

45
CCOc1noc(/C=N/[C@@H]2CC[C@H](S(C)(=O)=O)N2)c1C(C)C
H 6.549 1.310 -0.077
H 0.878 0.673 2.576
C 3.058 0.229 -1.384
O 1.817 -1.072 -2.539
O -2.121 -1.526 3.080
H -2.410 -2.191 -1.731
C 6.360 1.642 -1.096
C -2.463 -1.542 -0.848
H 5.575 -0.262 -1.770
H -4.403 -2.528 1.632
H 0.200 2.632 1.157
C 1.067 0.086 1.677
C 0.428 2.080 0.244
C 1.476 1.003 0.525
S -3.248 -0.808 2.545
O 4.104 0.933 -0.955
C 5.299 0.792 -1.743
C -4.645 -0.974 0.106
H -0.491 1.630 -0.128
H 2.403 1.504 0.808
C -2.651 0.744 1.952
H 0.787 2.787 -0.503
C 1.796 0.229 -0.718
H 5.083 1.109 -2.763
H -3.238 0.458 -0.745
H -5.181 -0.145 0.564
H 7.286 1.567 -1.663
H 1.858 -0.629 1.901
N -1.190 -0.844 -0.684
H -1.883 0.563 1.207
H -1.970 -2.655 0.853
H -2.229 1.234 2.828
H 0.163 -0.471 1.439
H 6.052 2.685 -1.071
C -3.817 -1.765 1.112
O -4.403 -0.563 3.363
H -3.480 1.326 1.558
H -4.050 -0.524 -1.953
C -0.282 -1.160 -1.520
C -3.624 -0.538 -0.953
N -2.773 -2.348 0.321
C 1.065 -0.612 -1.506
N 3.090 -0.527 -2.454
H -5.384 -1.646 -0.327
H -0.456 -1.887 -2.319

Rotational constants (GHz): 0.591, 0.120, 0.108

CCOc1noc(/C=N\[C@@H]2CC[C@@H](S(C)(=O)=O)N2)c1C(C)C, C14H23N3O4S:

45
CCOc1noc(/C=N\[C@@H]2CC[C@@H](S(C)(=O)=O)N2)c1C(C)C
C -4.183 -1.094 -2.050
H -4.353 1.594 2.766
S 6.049 -0.417 0.177
H 3.312 -1.229 2.265
H -3.629 -0.815 -2.946
C 4.408 -0.078 0.814
H 5.141 -0.848 -1.949
C 3.621 -1.334 1.228
H -4.031 3.449 1.084
C -5.673 -1.023 -2.255
H -3.855 -2.088 -1.746
C -2.051 0.735 0.364
H 3.726 1.560 -0.235
H 4.623 0.563 1.673
C 2.236 0.137 -0.053
C -3.502 2.760 0.426
H -0.011 1.548 2.008
H -2.777 3.328 -0.155
H -5.973 -0.023 -2.560
C 0.358 0.975 1.161
H -6.198 -1.281 -1.338
N -1.645 -0.809 -1.274
H 6.753 -1.584 -1.682
C -0.718 0.458 0.318
H -3.339 0.148 2.711
N 1.624 0.856 1.065
C -2.816 1.669 1.249
H -4.225 2.321 -0.261
C -2.569 -0.101 -0.673
H -2.100 2.151 1.918
H 1.687 0.296 -0.979
N 3.614 0.556 -0.224
O -3.859 -0.164 -0.999
C 2.404 -1.340 0.297
H -4.567 0.415 1.469
O 6.604 0.836 -0.250
H 5.308 -2.347 -0.970
O -0.451 -0.456 -0.646
H 4.222 -2.238 1.159
C 5.767 -1.406 -1.261
O 6.745 -1.213 1.149
C -3.830 0.906 2.103
H 2.609 -1.888 -0.622
H -5.970 -1.725 -3.032
H 1.514 -1.759 0.756

Rotational constants (GHz): 0.676, 0.091, 0.085

CCOc1nocc1/C=C(/OC)OCCO, C10H15NO5:

31
CCOc1nocc1/C=C(/OC)OCCO
H -2.284 -3.607 -1.968
H -1.313 0.464 -0.552
C 2.141 0.232 -0.735
H -2.607 0.950 1.327
O 1.009 2.234 1.013
C 0.691 -1.147 -1.559
C 0.795 0.043 -0.771
H -2.785 2.083 -0.038
H -2.370 -2.633 -3.442
C 1.249 2.436 2.417
C -0.384 -2.899 -2.671
H 0.130 -2.649 -3.600
N 1.847 -1.619 -1.946
H -1.766 -4.292 -3.512
O -0.478 -1.714 -1.864
O -1.203 2.467 1.243
C -0.335 0.766 -0.216
H 1.897 1.321 4.114
H 0.364 2.854 2.890
C -0.209 1.776 0.662
C -1.789 -3.385 -2.911
C 1.651 1.132 3.069
H 2.065 3.154 2.468
C -2.519 1.990 1.015
H 0.467 -0.113 2.161
H 0.221 -3.635 -2.141
H 2.540 0.732 2.574
H 2.757 0.992 -0.292
O 2.787 -0.733 -1.415
H -3.171 2.616 1.614
O 0.600 0.185 3.065

Rotational constants (GHz): 0.774, 0.306, 0.254

CCOc1nocc1/C=C(\OC)OCCO, C10H15NO5:

31
CCOc1nocc1/C=C(\OC)OCCO
H -5.557 -0.371 -2.783
O 1.617 -1.013 1.189
H -3.413 0.661 -3.516
C 2.936 2.778 2.238
C 3.019 -1.227 1.000
H -4.858 0.601 -1.483
H 3.031 3.130 3.263
H 3.610 -0.468 1.509
O -2.296 -0.018 -1.999
C 0.017 0.112 -0.122
C -1.848 -1.107 -1.373
H 2.241 0.826 2.807
N -2.358 -2.301 -1.524
H -3.265 -1.107 -3.463
C -0.643 -2.377 -0.098
C -3.428 -0.210 -2.866
C -4.721 -0.293 -2.089
O 1.855 1.250 0.809
C -0.739 -1.075 -0.470
H 0.939 2.003 2.505
H 0.017 -2.895 0.572
H 3.230 -2.203 1.424
O 4.217 2.334 1.834
O -1.581 -3.126 -0.704
C 1.137 0.114 0.607
H -0.345 1.062 -0.483
H 3.259 -1.227 -0.064
H -4.728 -1.168 -1.444
H 4.134 2.043 0.923
C 1.926 1.662 2.182
H 2.596 3.610 1.616

Rotational constants (GHz): 1.083, 0.220, 0.191